## Computed bonds broken and formed (gas phase, 298.15 K, bond dissociation enthalpies in kcal/mol, machine-learned potential, ±0.6 kcal/mol)

CC(C)N1CCC(C(C)(C)C)CC1=O + BrBr -> CBr + CC(Br)N1CCC(C(C)(C)C)CC1=O
Broken: C-C in CC(C)N1CCC(C(C)(C)C)CC1=O 83.6, Br-Br in BrBr 46.0
Formed: C-Br in CBr 70.2, C-Br in CC(Br)N1CCC(C(C)(C)C)CC1=O 67.0
ΔH = 129.6 - 137.2 = -7.6 kcal/mol